Bond lengths and angles, calculated (gas phase, atoms numbered as in the SMILES, hydrogens last):

OOC/C=C/c1cccs1

bond,length (Å)
O1-O2,1.446
O2-C3,1.426
C3-C4,1.491
C4=C5,1.339
C5-C6,1.451
C6:C7,1.373
C7:C8,1.419
C8:C9,1.365
C9:S10,1.713
S10:C6,1.725

angle,value (degrees)
O1-O2-C3,106.7
O2-C3-C4,112.2
C3-C4-C5,122.7
C4-C5-C6,126.3
C5-C6-C7,126.4
C5-C6-S10,123.1
C7-C6-S10,110.6
C6-C7-C8,113.2
C7-C8-C9,112.2
C8-C9-S10,111.9
C9-S10-C6,92.2

OOC/C=C\c1cccs1

bond,length (Å)
O1-O2,1.456
O2-C3,1.429
C3-C4,1.493
C4=C5,1.342
C5-C6,1.456
C6:C7,1.376
C7:C8,1.418
C8:C9,1.367
C9:S10,1.708
S10:C6,1.726

angle,value (degrees)
O1-O2-C3,105.5
O2-C3-C4,106.9
C3-C4-C5,124.6
C4-C5-C6,126.5
C5-C6-C7,130.3
C5-C6-S10,119.2
C7-C6-S10,110.5
C6-C7-C8,112.8
C7-C8-C9,112.7
C8-C9-S10,111.6
C9-S10-C6,92.4

O=CN(CCl)CC(F)(F)F

bond,length (Å)
O1=C2,1.205
C2-N3,1.377
N3-C4,1.418
C4-Cl5,1.809
N3-C6,1.443
C6-C7,1.511
C7-F8,1.334
C7-F9,1.343
C7-F10,1.330

angle,value (degrees)
O1-C2-N3,124.4
C2-N3-C4,119.6
C2-N3-C6,118.6
C4-N3-C6,119.5
N3-C4-Cl5,112.5
N3-C6-C7,111.8
C6-C7-F8,110.1
C6-C7-F9,111.6
C6-C7-F10,112.1
F8-C7-F9,107.5
F8-C7-F10,108.2
F9-C7-F10,107.2

COC(=O)[C@H]1CCOC[C@H]1S(=O)(=O)Nc1ccc2nnoc2n1

bond,length (Å)
C1-O2,1.438
O2-C3,1.332
C3=O4,1.209
C3-C5,1.517
C5-C6,1.538
C6-C7,1.520
C7-O8,1.420
O8-C9,1.410
C9-C10,1.531
C10-S11,1.787
S11=O12,1.425
S11=O13,1.425
S11-N14,1.650
N14-C15,1.405
C15:C16,1.414
C16:C17,1.380
C17:C18,1.391
C18:N19,1.381
N19:N20,1.246
N20:O21,1.469
O21:C22,1.330
C22:N23,1.323
C10-C5,1.543
N23:C15,1.333
C22:C18,1.385

angle,value (degrees)
C1-O2-C3,114.3
O2-C3-O4,123.6
O2-C3-C5,113.7
O4-C3-C5,122.7
C3-C5-C6,114.3
C3-C5-C10,113.0
C6-C5-C10,108.5
C5-C6-C7,113.6
C6-C7-O8,110.9
C7-O8-C9,110.8
O8-C9-C10,109.4
C9-C10-S11,109.1
C9-C10-C5,112.6
S11-C10-C5,113.4